Computed geometry (gas phase, Å, at the energy minimum):

37
C10H19FNO2PS2Si
C -2.46 0.32 -0.63
H -1.99 0.45 -3.85
Si -1.11 1.13 -1.63
S 0.65 2.20 3.96
H -0.26 2.62 0.15
H 3.49 -0.46 -1.32
N -0.76 0.45 2.70
H -2.61 2.04 -3.39
H 1.38 -3.38 0.01
H -3.39 0.88 -0.75
P 1.39 -0.20 -0.20
H 0.22 -0.89 -2.25
H 0.12 3.29 -1.44
H -0.33 -3.60 0.40
C -0.65 2.77 -0.86
H -1.67 2.28 3.16
H -1.52 3.43 -0.79
C 0.48 -0.11 2.90
C -1.72 1.40 -3.38
C 0.44 0.06 -1.75
H 0.14 -2.85 -1.14
H 1.12 0.60 -2.41
F 2.61 0.44 3.88
S 0.79 -1.74 2.28
C 0.35 -1.55 0.56
C -0.80 1.65 3.20
H 2.54 -1.94 -1.51
H -0.96 1.88 -4.00
C 0.39 -2.94 -0.08
H -2.64 -0.70 -0.95
C 1.36 0.68 3.56
H -0.67 -1.18 0.60
H -2.22 0.31 0.44
C 2.83 -1.15 -0.81
O -0.13 -2.64 2.90
O 2.20 -1.97 2.39
H 3.36 -1.58 0.04
SMILES: C[C@H]([P@@](C)C[Si](C)(C)C)S(=O)(=O)c1ncsc1F

42
C12H26OS2Si
H -2.81 -0.45 -3.83
H 0.68 -2.15 -1.97
S -0.30 -2.18 0.58
C -0.90 1.45 3.91
C -1.67 -0.28 -1.42
H 2.30 1.76 4.08
H -1.06 2.24 -0.33
H 2.29 -1.29 -0.50
C 0.79 -1.03 3.75
H -2.55 1.27 -4.17
H 0.49 -2.40 1.63
H 2.86 1.15 2.52
C -0.18 -1.25 -3.71
H -1.27 0.33 1.27
C 1.88 -0.53 0.16
H -0.08 0.89 -4.06
H 0.14 0.77 -1.53
S -0.06 2.25 0.56
C -2.13 0.40 -3.66
H -0.99 -1.98 -3.64
H -2.05 -1.25 -1.75
Si 0.45 0.62 2.94
C 2.02 1.63 3.03
H 1.07 -0.84 4.79
H 1.55 -0.74 -2.55
C 0.55 -1.15 -2.37
H -1.81 0.85 3.90
C -0.14 -0.26 -1.32
H 0.52 -1.65 -4.44
H 1.62 -1.58 3.30
H -0.09 -1.68 3.76
H 1.89 2.62 2.59
C 0.36 -0.52 0.13
H -0.90 -0.01 -5.32
H 2.24 -0.75 1.17
H 2.26 0.45 -0.13
C -0.20 0.52 1.14
C -0.76 0.06 -4.23
H -0.60 1.58 4.95
O -2.14 0.75 -2.29
H -1.14 2.43 3.50
H -2.13 -0.07 -0.46
SMILES: C[C@](S)([C@H]1CCCCOC1)[C@H](S)[Si](C)(C)C

42
C12H26OS2Si
H -1.88 -1.41 3.53
C 1.84 0.59 -1.89
H 4.29 1.77 -2.45
H 0.60 1.73 1.14
S -0.97 -0.95 -2.03
H 2.50 3.11 1.19
C 0.84 -1.61 -0.16
Si -2.40 -1.52 1.10
H -1.65 -3.60 -0.09
H 0.11 1.58 -1.24
H 1.37 -1.41 0.77
H -3.06 -0.17 3.08
C -2.76 -1.21 2.91
H -2.92 0.99 -0.36
C -1.84 -3.30 0.95
H -3.82 -1.39 -0.94
H 2.72 0.07 -1.48
O 2.23 1.82 -2.48
H 1.57 -1.79 -0.95
H 1.71 3.43 -0.34
C 3.59 2.37 -0.50
H 0.27 -2.53 -0.03
C 0.78 0.84 -0.82
C -0.07 -0.43 -0.51
C -1.08 -0.21 0.63
C 1.40 1.44 0.45
H -4.63 -2.21 0.39
H 1.43 -0.03 -2.69
H -1.57 0.22 -2.26
H 2.01 0.69 0.96
H 4.34 3.13 -0.25
H -3.56 -1.86 3.26
C 3.46 2.34 -2.02
H -2.64 -3.94 1.33
H 3.50 3.35 -2.42
H -0.51 -0.07 1.55
H -0.95 -3.52 1.54
C -3.99 -1.36 0.13
H -4.54 -0.45 0.38
C 2.28 2.68 0.22
H 3.99 1.43 -0.12
S -1.99 1.38 0.52
SMILES: C[C@](S)([C@H]1CCCCOC1)[C@@H](S)[Si](C)(C)C